Bond lengths and angles (computed, gas phase, atoms numbered as in the SMILES, hydrogens last):

**C=C[C@H](O/C=C\CCO)P(C)C**

bond,length (Å)
C1=C2,1.332
C2-C3,1.497
C3-O4,1.427
O4-C5,1.371
C5=C6,1.332
C6-C7,1.504
C7-C8,1.525
C8-O9,1.418
C3-P10,1.863
P10-C11,1.835
P10-C12,1.833

angle,value (degrees)
C1-C2-C3,124.6
C2-C3-O4,112.1
C2-C3-P10,109.7
O4-C3-P10,111.1
C3-O4-C5,115.2
O4-C5-C6,121.2
C5-C6-C7,124.9
C6-C7-C8,113.5
C7-C8-O9,112.5
C3-P10-C11,99.6
C3-P10-C12,99.5
C11-P10-C12,100.4

**C=C[C@H](O/C=C\CCl)N(C)C**

bond,length (Å)
C1=C2,1.331
C2-C3,1.502
C3-O4,1.445
O4-C5,1.352
C5=C6,1.335
C6-C7,1.482
C7-Cl8,1.810
C3-N9,1.424
N9-C10,1.457
N9-C11,1.454

angle,value (degrees)
C1-C2-C3,124.9
C2-C3-O4,110.9
C2-C3-N9,112.0
O4-C3-N9,110.3
C3-O4-C5,115.3
O4-C5-C6,122.0
C5-C6-C7,122.5
C6-C7-Cl8,111.1
C3-N9-C10,114.1
C3-N9-C11,112.4
C10-N9-C11,111.1